Bond lengths and angles, computed (gas phase, atoms numbered as in the SMILES, hydrogens last):

CN(C)[C@@H](CC=O)CCCl

bond: length (Å)
C1-N2: 1.451
N2-C3: 1.450
N2-C4: 1.464
C4-C5: 1.531
C5-C6: 1.504
C6=O7: 1.207
C4-C8: 1.527
C8-C9: 1.512
C9-Cl10: 1.789

angle: value (degrees)
C1-N2-C3: 110.5
C1-N2-C4: 114.2
C3-N2-C4: 112.4
N2-C4-C5: 114.4
N2-C4-C8: 111.3
C5-C4-C8: 110.0
C4-C5-C6: 114.0
C5-C6-O7: 124.6
C4-C8-C9: 111.8
C8-C9-Cl10: 110.5

CN(C)[C@@H](CC=O)CCO

bond: length (Å)
C1-N2: 1.458
N2-C3: 1.456
N2-C4: 1.472
C4-C5: 1.540
C5-C6: 1.500
C6=O7: 1.208
C4-C8: 1.530
C8-C9: 1.521
C9-O10: 1.412

angle: value (degrees)
C1-N2-C3: 110.4
C1-N2-C4: 114.0
C3-N2-C4: 113.7
N2-C4-C5: 115.3
N2-C4-C8: 110.7
C5-C4-C8: 109.6
C4-C5-C6: 114.4
C5-C6-O7: 124.6
C4-C8-C9: 113.4
C8-C9-O10: 112.8

CN(C)[C@@H](CC=O)CP(C)C

bond: length (Å)
C1-N2: 1.450
N2-C3: 1.453
N2-C4: 1.466
C4-C5: 1.526
C5-C6: 1.502
C6=O7: 1.207
C4-C8: 1.535
C8-P9: 1.847
P9-C10: 1.836
P9-C11: 1.838

angle: value (degrees)
C1-N2-C3: 110.7
C1-N2-C4: 112.6
C3-N2-C4: 114.2
N2-C4-C5: 109.1
N2-C4-C8: 115.3
C5-C4-C8: 111.2
C4-C5-C6: 110.3
C5-C6-O7: 124.2
C4-C8-P9: 113.0
C8-P9-C10: 98.5
C8-P9-C11: 99.1
C10-P9-C11: 98.9